**Conformers (computed, gas phase, atoms numbered as in the SMILES, hydrogens last, ±0.004 eV)**

C#Cc1c(Cl)cc2c(Cc3ccccc3)cccc2c1C:

{"conformer": "1", "shape": "C7-C8-C9-C10 -68°; C8-C9-C10-C11 150°", "delta_e_ev": 0.000}
{"conformer": "2", "shape": "C7-C8-C9-C10 -71°; C8-C9-C10-C11 -42°", "delta_e_ev": 0.001}
{"conformer": "3", "shape": "C7-C8-C9-C10 179°; C8-C9-C10-C11 -87°", "delta_e_ev": 0.022}

O=Cc1cnc(/N=N/c2ccc(C(=O)O)nc2)o1:

{"conformer": "1", "shape": "O1-C2-C3-C4 0°; N5-C6-N7-N8 180°; N7-N8-C9-C10 0°; C11-C12-C13-O14 0°; C12-C13-O15-H23 0°; hydrogen bond O15-H···N16 2.00 Å", "delta_e_ev": 0.000}
{"conformer": "2", "shape": "O1-C2-C3-C4 0°; N5-C6-N7-N8 -2°; N7-N8-C9-C10 0°; C11-C12-C13-O14 0°; C12-C13-O15-H23 0°; hydrogen bond O15-H···N16 2.00 Å", "delta_e_ev": 0.033}
{"conformer": "3", "shape": "O1-C2-C3-C4 180°; N5-C6-N7-N8 179°; N7-N8-C9-C10 179°; C11-C12-C13-O14 0°; C12-C13-O15-H23 0°; hydrogen bond O15-H···N16 1.99 Å", "delta_e_ev": 0.045}
{"conformer": "4", "shape": "O1-C2-C3-C4 0°; N5-C6-N7-N8 0°; N7-N8-C9-C10 -180°; C11-C12-C13-O14 0°; C12-C13-O15-H23 0°; hydrogen bond O15-H···N16 1.99 Å", "delta_e_ev": 0.060}
{"conformer": "5", "shape": "O1-C2-C3-C4 -1°; N5-C6-N7-N8 178°; N7-N8-C9-C10 172°; C11-C12-C13-O14 -1°; C12-C13-O15-H23 -180°", "delta_e_ev": 0.173}

CN(C)c1cnncc1C(=O)[C@H]1CC[C@H]2CCC[C@H]21:

{"conformer": "1", "shape": "C1-N2-C4-C5 -6°; C8-C9-C10-O11 -49°; C9-C10-C12-C13 170°", "delta_e_ev": 0.000}
{"conformer": "2", "shape": "C1-N2-C4-C5 -7°; C8-C9-C10-O11 -47°; C9-C10-C12-C13 173°", "delta_e_ev": 0.001}
{"conformer": "3", "shape": "C1-N2-C4-C5 -6°; C8-C9-C10-O11 -50°; C9-C10-C12-C13 176°", "delta_e_ev": 0.057}
{"conformer": "4", "shape": "C1-N2-C4-C5 130°; C8-C9-C10-O11 -49°; C9-C10-C12-C13 180°", "delta_e_ev": 0.058}
{"conformer": "5", "shape": "C1-N2-C4-C5 -15°; C8-C9-C10-O11 -88°; C9-C10-C12-C13 30°", "delta_e_ev": 0.127}

CS[C@H](O)C(=O)OCC(C)(C)C:

{"conformer": "1", "shape": "C1-S2-C3-O4 -59°; S2-C3-O4-H17 -91°; S2-C3-C5-O6 105°; C3-C5-O7-C8 175°; C5-O7-C8-C9 -103°; hydrogen bond O4-H···O6 2.14 Å", "delta_e_ev": 0.000}
{"conformer": "2", "shape": "C1-S2-C3-O4 -60°; S2-C3-O4-H17 -92°; S2-C3-C5-O6 107°; C3-C5-O7-C8 177°; C5-O7-C8-C9 -175°; hydrogen bond O4-H···O6 2.13 Å", "delta_e_ev": 0.008}
{"conformer": "3", "shape": "C1-S2-C3-O4 57°; S2-C3-O4-H17 -101°; S2-C3-C5-O6 101°; C3-C5-O7-C8 178°; C5-O7-C8-C9 107°; hydrogen bond O4-H···O6 2.10 Å", "delta_e_ev": 0.011}
{"conformer": "4", "shape": "C1-S2-C3-O4 -60°; S2-C3-O4-H17 -89°; S2-C3-C5-O6 103°; C3-C5-O7-C8 178°; C5-O7-C8-C9 106°; hydrogen bond O4-H···O6 2.15 Å", "delta_e_ev": 0.035}
{"conformer": "5", "shape": "C1-S2-C3-O4 -70°; S2-C3-O4-H17 -62°; S2-C3-C5-O6 -101°; C3-C5-O7-C8 -179°; C5-O7-C8-C9 176°", "delta_e_ev": 0.094}